Proton affinities of CC(C)(C)C(=C(c1nnns1)C(F)F)c1cccc(N)n1, computed (isolated molecules, 298.15 K, ±0.7 kcal/mol):

| ion formed | atom | proton affinity (kcal/mol) |
| --- | --- | --- |
| CC(C)(C)C(=C(c1nnns1)C(F)F)c1cccc(N)[nH+]1 | N | 225.9 |
| CC(C)(C)C(=C(c1[nH+]nns1)C(F)F)c1cccc(N)n1 | N | 220.1 |
| CC(C)(C)C(=C(c1n[nH+]ns1)C(F)F)c1cccc(N)n1 | N | 212.1 |
| CC(C)(C)C(=C(c1nnns1)C(F)F)c1cccc([NH3+])n1 | N | 206.6 |
| CC(C)(C)C(=C(c1nn[nH+]s1)C(F)F)c1cccc(N)n1 | N | 205.9 |